Calculated reaction energies (gas phase, 298.15 K, ±2 kJ/mol)

reaction	type	reaction enthalpy (kJ/mol)
CC(C)CC(N)[N+](=O)[O-] ⇌ CC(C)CC(=N)[N+](=O)[O-] + [H][H] (hydrogen)	reverse of the hydrogenation of the C=N bond	110.3
CC(C)(Cl)CC(=N)[N+](=O)[O-] + Cl (hydrogen chloride) ⇌ CC(C)CC(=N)[N+](=O)[O-] + ClCl (chlorine)	reverse of the chlorination of a saturated carbon	130.5
CC(C)(Cl)CC=N + Cl (hydrogen chloride) ⇌ CC(C)CC=N + ClCl (chlorine)	reverse of the chlorination of a saturated carbon	139.6
CC(C)CCN ⇌ CC(C)CC=N + [H][H] (hydrogen)	reverse of the hydrogenation of the C=N bond	90.2
CCC(C)=N + NC=O (formamide) ⇌ CCC(=N)C(N)=O + C (methane)	reverse of the exchange of groups with methane	-38.9
CC(Cl)C(=N)C(N)=O + Cl (hydrogen chloride) ⇌ CCC(=N)C(N)=O + ClCl (chlorine)	reverse of the chlorination of a saturated carbon	124.1
CCC(=N)CCl + Cl (hydrogen chloride) ⇌ CCC(C)=N + ClCl (chlorine)	reverse of the chlorination of a saturated carbon	109.8
CC(=N)C(C)Cl + Cl (hydrogen chloride) ⇌ CCC(C)=N + ClCl (chlorine)	reverse of the chlorination of a saturated carbon	122.9